## Calculated electron affinities of radicals (isolated molecules, 298.15 K, machine-learned potential, ±2 kJ/mol)

radical: anion; electron affinity (kJ/mol)
CS(=O)[CH]Cc1ccccc1: CS(=O)[CH-]Cc1ccccc1; 167
[CH2]S(=O)CCc1ccccc1: [CH2-]S(=O)CCc1ccccc1; 181
[NH]c1ccc(C=N)cc1: N=Cc1ccc([NH-])cc1; 208
O=C(OC[S])c1cccc(-c2ccccc2)c1: O=C(OC[S-])c1cccc(-c2ccccc2)c1; 245